Conformers (calculated, isolated molecules, atoms numbered as in the SMILES, hydrogens last, from a machine-learned potential, ±0.1 kcal/mol)

COC(=O)/C=C(/OC(C)=O)C1CC1:

conformer: shape, ΔE (kcal/mol)
- 1: C1-O2-C3-O4 0°; O2-C3-C5-C6 -178°; C5-C6-O7-C8 -79°; C6-O7-C8-C9 179°; C5-C6-C11-C12 -146°, 0.00
- 2: C1-O2-C3-O4 0°; O2-C3-C5-C6 1°; C5-C6-O7-C8 -81°; C6-O7-C8-C9 178°; C5-C6-C11-C12 -144°, 2.01
- 3: C1-O2-C3-O4 -2°; O2-C3-C5-C6 -18°; C5-C6-O7-C8 -125°; C6-O7-C8-C9 -173°; C5-C6-C11-C12 -138°, 3.52

COC(=O)/C=C(/c1ccc(C#N)cc1)C1CC1:

- 1: C1-O2-C3-O4 0°; O2-C3-C5-C6 180°; C5-C6-C7-C8 82°; C5-C6-C15-C16 -141°, 0.00
- 2: C1-O2-C3-O4 0°; O2-C3-C5-C6 176°; C5-C6-C7-C8 45°; C5-C6-C15-C16 -90°, 0.81
- 3: C1-O2-C3-O4 -2°; O2-C3-C5-C6 -32°; C5-C6-C7-C8 -144°; C5-C6-C15-C16 -65°, 2.60
- 4: C1-O2-C3-O4 0°; O2-C3-C5-C6 179°; C5-C6-C7-C8 -47°; C5-C6-C15-C16 -38°, 3.23

COC(=O)/C=C(\c1ccc(C#N)cc1)C1CC1:

- 1: C1-O2-C3-O4 0°; O2-C3-C5-C6 -173°; C5-C6-C7-C8 -128°; C5-C6-C15-C16 81°, 0.00
- 2: C1-O2-C3-O4 0°; O2-C3-C5-C6 -178°; C5-C6-C7-C8 -110°; C5-C6-C15-C16 -15°, 0.57
- 3: C1-O2-C3-O4 4°; O2-C3-C5-C6 38°; C5-C6-C7-C8 -132°; C5-C6-C15-C16 16°, 0.60
- 4: C1-O2-C3-O4 0°; O2-C3-C5-C6 -9°; C5-C6-C7-C8 -79°; C5-C6-C15-C16 87°, 1.41

COC(=O)/C=C(/c1ccc(C)cc1)C1CC1:

- 1: C1-O2-C3-O4 0°; O2-C3-C5-C6 -180°; C5-C6-C7-C8 82°; C5-C6-C14-C15 -143°, 0.00
- 2: C1-O2-C3-O4 0°; O2-C3-C5-C6 -179°; C5-C6-C7-C8 100°; C5-C6-C14-C15 -152°, 0.01
- 3: C1-O2-C3-O4 0°; O2-C3-C5-C6 -176°; C5-C6-C7-C8 -44°; C5-C6-C14-C15 91°, 0.86
- 4: C1-O2-C3-O4 -3°; O2-C3-C5-C6 -32°; C5-C6-C7-C8 -146°; C5-C6-C14-C15 -134°, 2.79

COC(=O)/C=C(\c1ccc(Cl)cc1)C1CC1:

- 1: C1-O2-C3-O4 0°; O2-C3-C5-C6 176°; C5-C6-C7-C8 -52°; C5-C6-C14-C15 -82°, 0.00
- 2: C1-O2-C3-O4 -4°; O2-C3-C5-C6 -33°; C5-C6-C7-C8 -51°; C5-C6-C14-C15 -14°, 0.40
- 3: C1-O2-C3-O4 0°; O2-C3-C5-C6 179°; C5-C6-C7-C8 -68°; C5-C6-C14-C15 16°, 0.74
- 4: C1-O2-C3-O4 0°; O2-C3-C5-C6 -180°; C5-C6-C7-C8 -92°; C5-C6-C14-C15 -36°, 1.11

COC(=O)/C=C(/c1ccc([N+](=O)[O-])cc1)C1CC1:

- 1: C1-O2-C3-O4 0°; O2-C3-C5-C6 178°; C5-C6-C7-C8 80°; C9-C10-N11-O12 179°; C5-C6-C16-C17 150°, 0.00
- 2: C1-O2-C3-O4 1°; O2-C3-C5-C6 23°; C5-C6-C7-C8 141°; C9-C10-N11-O12 178°; C5-C6-C16-C17 71°, 2.61
- 3: C1-O2-C3-O4 1°; O2-C3-C5-C6 7°; C5-C6-C7-C8 -45°; C9-C10-N11-O12 179°; C5-C6-C16-C17 158°, 2.62
- 4: C1-O2-C3-O4 0°; O2-C3-C5-C6 -155°; C5-C6-C7-C8 32°; C9-C10-N11-O12 -1°; C5-C6-C16-C17 32°, 3.09